Bond dissociation enthalpy by substituent (computed, gas phase, 298.15 K, machine-learned potential, ±0.5 kcal/mol)

substituent: molecule; product; bond dissociation enthalpy (kcal/mol)
fluoro: FC1C=CCC=C1; FC1C=[C]CC=C1 + [H]; 110.1
chloro: ClC1C=CCC=C1; ClC1C=[C]CC=C1 + [H]; 110.3
dimethylamino: CN(C)C1C=CCC=C1; CN(C)C1C=[C]CC=C1 + [H]; 108.8
4-(trifluoromethyl)phenyl: FC(F)(F)c1ccc(C2C=CCC=C2)cc1; FC(F)(F)c1ccc(C2C=[C]CC=C2)cc1 + [H]; 109.8
H: C1=CCC=CC1; [C]1=CCC=CC1 + [H]; 109.8
acetoxy: CC(=O)OC1C=CCC=C1; CC(=O)OC1C=[C]CC=C1 + [H]; 110.2
bromo: BrC1C=CCC=C1; BrC1C=[C]CC=C1 + [H]; 110.4
4-cyanophenyl: N#Cc1ccc(C2C=CCC=C2)cc1; N#Cc1ccc(C2C=[C]CC=C2)cc1 + [H]; 109.9

nitro: O=CCCCCC[N+](=O)[O-]; O=C[CH]CCCC[N+](=O)[O-] + [H]; 91.0
ethyl: CCCCCCCC=O; CCCCCC[CH]C=O + [H]; 90.5
carbamoyl: NC(=O)CCCCCC=O; NC(=O)CCCC[CH]C=O + [H]; 90.0
methoxycarbonyl: COC(=O)CCCCCC=O; COC(=O)CCCC[CH]C=O + [H]; 90.9
methoxy: COCCCCCC=O; COCCCC[CH]C=O + [H]; 89.6
methylthio: CSCCCCCC=O; CSCCCC[CH]C=O + [H]; 90.7
ethynyl: C#CCCCCCC=O; C#CCCCC[CH]C=O + [H]; 90.4
cyano: N#CCCCCCC=O; N#CCCCC[CH]C=O + [H]; 89.4

formyl: O=Cc1cc(C2CC2)ccn1; O=Cc1cc(C2CC2)[c]cn1 + [H]; 113.3
vinyl: C=Cc1cc(C2CC2)ccn1; C=Cc1cc(C2CC2)[c]cn1 + [H]; 113.1
carboxy: O=C(O)c1cc(C2CC2)ccn1; O=C(O)c1cc(C2CC2)[c]cn1 + [H]; 113.9
methylthio: CSc1cc(C2CC2)ccn1; CSc1cc(C2CC2)[c]cn1 + [H]; 113.5
cyano: N#Cc1cc(C2CC2)ccn1; N#Cc1cc(C2CC2)[c]cn1 + [H]; 113.4
acetoxy: CC(=O)Oc1cc(C2CC2)ccn1; CC(=O)Oc1cc(C2CC2)[c]cn1 + [H]; 113.9
hydroxymethyl: OCc1cc(C2CC2)ccn1; OCc1cc(C2CC2)[c]cn1 + [H]; 113.4
aminomethyl: NCc1cc(C2CC2)ccn1; NCc1cc(C2CC2)[c]cn1 + [H]; 113.1